# Bond lengths and angles of O=C(O)[SiH2]CBr (calculated, isolated molecules, atoms numbered as in the SMILES, hydrogens last)

| bond | length (Å) |
| --- | --- |
| O1=C2 | 1.208 |
| C2-O3 | 1.351 |
| C2-Si4 | 1.914 |
| Si4-C5 | 1.863 |
| C5-Br6 | 1.950 |
| O3-H7 | 0.969 |
| Si4-H8 | 1.470 |
| Si4-H9 | 1.470 |
| C5-H10 | 1.086 |
| C5-H11 | 1.086 |

| angle | value (degrees) |
| --- | --- |
| O1-C2-O3 | 122.2 |
| O1-C2-Si4 | 123.1 |
| O3-C2-Si4 | 114.8 |
| C2-Si4-C5 | 105.3 |
| Si4-C5-Br6 | 107.7 |